Bond lengths and angles, calculated (isolated molecules, atoms numbered as in the SMILES, hydrogens last)

NC(=O)n1cccn1:

bond: length (Å)
N1-C2: 1.343
C2=O3: 1.207
C2-N4: 1.420
N4:C5: 1.360
C5:C6: 1.369
C6:C7: 1.414
C7:N8: 1.322
N8:N4: 1.354

angle: value (degrees)
N1-C2-O3: 127.0
N1-C2-N4: 112.6
O3-C2-N4: 120.5
C2-N4-C5: 125.6
C2-N4-N8: 121.8
C5-N4-N8: 112.6
N4-C5-C6: 106.4
C5-C6-C7: 104.8
C6-C7-N8: 111.9
C7-N8-N4: 104.4

C=C(Br)CO/C=C/c1ccc(OC)cc1:

bond: length (Å)
C1=C2: 1.325
C2-Br3: 1.896
C2-C4: 1.501
C4-O5: 1.410
O5-C6: 1.362
C6=C7: 1.338
C7-C8: 1.467
C8:C9: 1.392
C9:C10: 1.394
C10:C11: 1.390
C11-O12: 1.360
O12-C13: 1.413
C11:C14: 1.397
C14:C15: 1.381
C15:C8: 1.403

angle: value (degrees)
C1-C2-Br3: 121.3
C1-C2-C4: 126.9
Br3-C2-C4: 111.8
C2-C4-O5: 113.0
C4-O5-C6: 117.3
O5-C6-C7: 127.7
C6-C7-C8: 123.3
C7-C8-C9: 119.6
C7-C8-C15: 122.9
C9-C8-C15: 117.5
C8-C9-C10: 121.9
C9-C10-C11: 119.4
C10-C11-O12: 124.6
C10-C11-C14: 119.5

C=C(Br)CO/C=C\c1ccc(OC)cc1:

bond: length (Å)
C1=C2: 1.326
C2-Br3: 1.895
C2-C4: 1.501
C4-O5: 1.411
O5-C6: 1.365
C6=C7: 1.338
C7-C8: 1.461
C8:C9: 1.397
C9:C10: 1.394
C10:C11: 1.391
C11-O12: 1.360
O12-C13: 1.414
C11:C14: 1.396
C14:C15: 1.381
C15:C8: 1.404

angle: value (degrees)
C1-C2-Br3: 121.4
C1-C2-C4: 126.4
Br3-C2-C4: 112.2
C2-C4-O5: 111.9
C4-O5-C6: 114.3
O5-C6-C7: 123.5
C6-C7-C8: 129.4
C7-C8-C9: 124.4
C7-C8-C15: 118.1
C9-C8-C15: 117.5
C8-C9-C10: 121.3
C9-C10-C11: 120.0
C10-C11-O12: 124.6
C10-C11-C14: 119.5